# Computed deprotonation enthalpies of C#Cc1cccc(S(=O)(=O)NCC(F)(F)F)c1 (gas phase, 298.15 K, machine-learned potential, ±0.6 kcal/mol)

ion formed                           atom  deprotonation enthalpy (kcal/mol)
C#Cc1cccc(S(=O)(=O)[N-]CC(F)(F)F)c1  N     330.5
[C-]#Cc1cccc(S(=O)(=O)NCC(F)(F)F)c1  C     359.1